Calculated bond lengths and angles (isolated molecules, atoms numbered as in the SMILES, hydrogens last):

**COCC[C@H](C#N)[S@@](C)=O**

bond: length (Å)
- C1-O2: 1.411
- O2-C3: 1.409
- C3-C4: 1.514
- C4-C5: 1.528
- C5-C6: 1.456
- C6#N7: 1.157
- C5-S8: 1.843
- S8-C9: 1.794
- S8=O10: 1.478

angle: value (degrees)
- C1-O2-C3: 111.6
- O2-C3-C4: 108.2
- C3-C4-C5: 111.7
- C4-C5-C6: 112.8
- C4-C5-S8: 108.2
- C6-C5-S8: 109.0
- C5-C6-N7: 177.8
- C5-S8-C9: 96.3
- C5-S8-O10: 105.0
- C9-S8-O10: 106.9

**COCC[C@H](C#N)[N+](=O)[O-]**

bond: length (Å)
- C1-O2: 1.413
- O2-C3: 1.408
- C3-C4: 1.513
- C4-C5: 1.529
- C5-C6: 1.461
- C6#N7: 1.155
- C5-N8: 1.509
- N8=O9: 1.219
- N8-O10: 1.217

angle: value (degrees)
- C1-O2-C3: 111.7
- O2-C3-C4: 107.7
- C3-C4-C5: 110.8
- C4-C5-C6: 112.2
- C4-C5-N8: 107.7
- C6-C5-N8: 110.0
- C5-C6-N7: 175.8
- C5-N8-O9: 115.7
- C5-N8-O10: 117.7
- O9-N8-O10: 126.5

**COCC[C@H](C#N)c1ccccc1**

bond: length (Å)
- C1-O2: 1.410
- O2-C3: 1.411
- C3-C4: 1.511
- C4-C5: 1.542
- C5-C6: 1.466
- C6#N7: 1.157
- C5-C8: 1.514
- C8:C9: 1.393
- C9:C10: 1.390
- C10:C11: 1.391
- C11:C12: 1.390
- C12:C13: 1.391
- C13:C8: 1.393

angle: value (degrees)
- C1-O2-C3: 111.4
- O2-C3-C4: 108.4
- C3-C4-C5: 112.0
- C4-C5-C6: 108.9
- C4-C5-C8: 112.2
- C6-C5-C8: 111.3
- C5-C6-N7: 178.0
- C5-C8-C9: 121.0
- C5-C8-C13: 119.6
- C9-C8-C13: 119.3
- C8-C9-C10: 120.3
- C9-C10-C11: 120.2
- C10-C11-C12: 119.7
- C11-C12-C13: 120.1

**COCC[C@H](C#N)c1ccncc1**

bond: length (Å)
- C1-O2: 1.411
- O2-C3: 1.410
- C3-C4: 1.512
- C4-C5: 1.540
- C5-C6: 1.466
- C6#N7: 1.156
- C5-C8: 1.511
- C8:C9: 1.389
- C9:C10: 1.391
- C10:N11: 1.334
- N11:C12: 1.336
- C12:C13: 1.388
- C13:C8: 1.392

angle: value (degrees)
- C1-O2-C3: 111.6
- O2-C3-C4: 107.9
- C3-C4-C5: 112.4
- C4-C5-C6: 109.8
- C4-C5-C8: 110.9
- C6-C5-C8: 111.8
- C5-C6-N7: 178.0
- C5-C8-C9: 122.9
- C5-C8-C13: 119.4
- C9-C8-C13: 117.7
- C8-C9-C10: 118.8
- C9-C10-N11: 124.0
- C10-N11-C12: 116.7
- N11-C12-C13: 123.8

**COCC[C@H](N)C#N**

bond: length (Å)
- C1-O2: 1.410
- O2-C3: 1.411
- C3-C4: 1.511
- C4-C5: 1.526
- C5-N6: 1.455
- C5-C7: 1.481
- C7#N8: 1.157

angle: value (degrees)
- C1-O2-C3: 111.5
- O2-C3-C4: 108.1
- C3-C4-C5: 112.9
- C4-C5-N6: 109.9
- C4-C5-C7: 110.1
- N6-C5-C7: 113.0
- C5-C7-N8: 178.0

**COc1ccc([C@H](C#N)CC(=O)O)cc1**

bond: length (Å)
- C1-O2: 1.415
- O2-C3: 1.357
- C3:C4: 1.391
- C4:C5: 1.395
- C5:C6: 1.387
- C6-C7: 1.515
- C7-C8: 1.467
- C8#N9: 1.156
- C7-C10: 1.535
- C10-C11: 1.505
- C11=O12: 1.203
- C11-O13: 1.344
- C6:C14: 1.398
- C14:C15: 1.382
- C15:C3: 1.397

angle: value (degrees)
- C1-O2-C3: 116.9
- O2-C3-C4: 124.5
- O2-C3-C15: 115.7
- C4-C3-C15: 119.8
- C3-C4-C5: 119.5
- C4-C5-C6: 121.1
- C5-C6-C7: 120.2
- C5-C6-C14: 118.8
- C7-C6-C14: 121.0
- C6-C7-C8: 111.2
- C6-C7-C10: 112.1
- C8-C7-C10: 108.8
- C7-C8-N9: 178.4
- C7-C10-C11: 111.1